## Calculated bond lengths and angles of O=C1CC[C@H]1Oc1ccccc1 (isolated molecules, atoms numbered as in the SMILES, hydrogens last)

bond	length (Å)
O1=C2	1.196
C2-C3	1.529
C3-C4	1.551
C4-C5	1.542
C5-O6	1.398
O6-C7	1.371
C7:C8	1.390
C8:C9	1.394
C9:C10	1.388
C10:C11	1.393
C11:C12	1.386
C5-C2	1.544
C12:C7	1.393

angle	value (degrees)
O1-C2-C3	134.5
O1-C2-C5	134.0
C3-C2-C5	91.0
C2-C3-C4	87.0
C3-C4-C5	90.3
C4-C5-O6	114.6
C4-C5-C2	86.8
O6-C5-C2	120.1
C5-O6-C7	117.5
O6-C7-C8	123.6
O6-C7-C12	115.8
C8-C7-C12	120.6
C7-C8-C9	119.0
C8-C9-C10	120.9